## Isomers (computed, isolated molecules, 298.15 K)

### C7H13NO2 (±0.02 eV)

| isomer | enthalpy above the lowest of these (eV) |
| --- | --- |
| C=C(C)CC(=O)[C@@H](O)CN | 0.000 |
| C#CCOCOCN(C)C | 2.539 |

### C12H14N2O3 (±0.03 eV)

| isomer | enthalpy above the lowest of these (eV) |
| --- | --- |
| C=C[C@@H](CN)O/C=C\c1ccc([N+](=O)[O-])cc1 | 0.000 |
| C=CO[C@@H](/C=C/c1ccc([N+](=O)[O-])cc1)CN | 0.028 |
| C=CO[C@@H](/C=C/CN)c1ccc([N+](=O)[O-])cc1 | 0.218 |
| C=C[C@@H](O/C=C/CN)c1ccc([N+](=O)[O-])cc1 | 0.307 |
| C=C[C@@H](N/C=C\OC)c1ccc([N+](=O)[O-])cc1 | 0.445 |
| CN(/C=C/[C@@H]1CO1)Cc1ccc([N+](=O)[O-])cc1 | 0.681 |

### C10H15N3O4 (±0.012 eV)

| isomer | enthalpy above the lowest of these (eV) |
| --- | --- |
| COC(=O)[C@@]1([C@H](O)c2cnn[nH]2)CCO[C@@H]1C | 0.000 |
| COC(=O)[C@@]1([C@H](O)c2cnn[nH]2)CCO[C@H]1C | 0.004 |
| COC(=O)[C@@]1([C@@H](O)c2cnn[nH]2)CCO[C@H]1C | 0.013 |
| COC(=O)[C@@]1([C@@H](O)c2cnn[nH]2)CCO[C@@H]1C | 0.029 |

### C10H13NO3S (±0.03 eV)

| isomer | enthalpy above the lowest of these (eV) |
| --- | --- |
| C[S@@](=O)C[C@@H](C(=O)O)c1ccc(N)cc1 | 0.000 |
| CC(=O)c1cccc(NCS(C)(=O)=O)c1 | 0.345 |
| CS(=O)(=O)c1cccc(C(=O)CCN)c1 | 0.436 |
| C=C(OCNC(C)=O)OCc1cccs1 | 0.991 |
| O=C(O[C@@H]1CCCCSC1)c1ccon1 | 1.488 |
| O=[N+]([O-])c1ccc(CSCCCO)cc1 | 2.846 |

### C13H12O3 (±0.011 eV)

| isomer | enthalpy above the lowest of these (eV) |
| --- | --- |
| C=C/C=C(\OC(C)=O)C(=O)c1ccccc1 | 0.000 |
| C=C/C=C(/OC(C)=O)C(=O)c1ccccc1 | 0.099 |

### C8H8ClF3N6O2 (±0.04 eV)

| isomer | enthalpy above the lowest of these (eV) |
| --- | --- |
| O=[N+]([O-])[C@@]12CN[C@@H](Cl)C[C@]1(C(F)(F)F)Nc1[nH]nnc12 | 0.000 |
| C[C@@H]1[C@@H]2N[C@@H]2[C@](Cl)(OC(F)(F)F)[C@H]1/N=N/c1nnno1 | 0.375 |
| C#Cn1nnnc1O[C@@]1(Cl)CCN[C@H]1NOC(F)(F)F | 1.261 |

### C13H14N2O (±0.011 eV)

| isomer | enthalpy above the lowest of these (eV) |
| --- | --- |
| C=C(CO/C=C\CN)c1ccc(C#N)cc1 | 0.000 |
| C=C(CO/C=C/CN)c1ccc(C#N)cc1 | 0.011 |

### C10H11BO4 (±0.011 eV)

| isomer | enthalpy above the lowest of these (eV) |
| --- | --- |
| CC(=O)O/C=C\c1cccc(B(O)O)c1 | 0.000 |
| CC(=O)O/C=C/c1cccc(B(O)O)c1 | 0.009 |